Bond dissociation enthalpy by substituent (calculated, gas phase, 298.15 K, ±2 kJ/mol):

| substituent | molecule | product | bond dissociation enthalpy (kJ/mol) |
| --- | --- | --- | --- |
| tert-butyl | CC(C)(C)CC(=O)NCS | CC(C)(C)CC([NH])=O + [CH2]S | 380.7 |
| hydroxymethyl | O=C(CCO)NCS | [NH]C(=O)CCO + [CH2]S | 382.6 |
| bromo | O=C(CBr)NCS | [NH]C(=O)CBr + [CH2]S | 386.9 |
| carboxy | O=C(O)CC(=O)NCS | [NH]C(=O)CC(=O)O + [CH2]S | 389.0 |
| methoxycarbonyl | COC(=O)CC(=O)NCS | COC(=O)CC([NH])=O + [CH2]S | 389.7 |
| chloro | O=C(CCl)NCS | [NH]C(=O)CCl + [CH2]S | 390.0 |
| nitro | O=C(C[N+](=O)[O-])NCS | [NH]C(=O)C[N+](=O)[O-] + [CH2]S | 390.0 |
| dimethylphosphoryl | CP(C)(=O)CC(=O)NCS | CP(C)(=O)CC([NH])=O + [CH2]S | 391.6 |